## Calculated bond strengths (isolated molecules, 298.15 K, ±0.6 kcal/mol)

### O=c1ccn(-c2ccc(F)cc2)cc1

bond: radicals formed; bond dissociation enthalpy (kcal/mol)
C-N: O=C1C=C[N]C=C1 + Fc1cc[c]cc1; 89.9
C-H: O=c1c[c]n(-c2ccc(F)cc2)cc1 + hydrogen atom, [H]; 111.8
C-H: O=c1ccn(-c2[c]cc(F)cc2)cc1 + hydrogen atom, [H]; 114.0
C-H: O=c1ccn(-c2c[c]c(F)cc2)cc1 + hydrogen atom, [H]; 115.7
C-H: O=c1[c]cn(-c2ccc(F)cc2)cc1 + hydrogen atom, [H]; 115.8
C-F: O=c1ccn(-c2cc[c]cc2)cc1 + fluorine atom, [F]; 126.3

### O=c1ccn(-c2ccccc2)cc1

C-N: O=C1C=C[N]C=C1 + phenyl radical, [c]1ccccc1; 90.1
C-H: O=c1c[c]n(-c2ccccc2)cc1 + hydrogen atom, [H]; 111.8
C-H: O=c1ccn(-c2c[c]ccc2)cc1 + hydrogen atom, [H]; 113.1
C-H: O=c1ccn(-c2[c]cccc2)cc1 + hydrogen atom, [H]; 113.5
C-H: O=c1ccn(-c2cc[c]cc2)cc1 + hydrogen atom, [H]; 113.6
C-H: O=c1[c]cn(-c2ccccc2)cc1 + hydrogen atom, [H]; 115.7

### O=c1ccn(-c2cccs2)cc1

C-N: O=C1C=C[N]C=C1 + [c]1cccs1; 91.5
C-H: O=c1c[c]n(-c2cccs2)cc1 + hydrogen atom, [H]; 112.5
C-H: O=c1[c]cn(-c2cccs2)cc1 + hydrogen atom, [H]; 115.8
C-H: O=c1ccn(-c2c[c]cs2)cc1 + hydrogen atom, [H]; 115.9
C-H: O=c1ccn(-c2[c]ccs2)cc1 + hydrogen atom, [H]; 116.6
C-H: O=c1ccn(-c2cc[c]s2)cc1 + hydrogen atom, [H]; 117.6